# Computed bonds broken and formed (gas phase, 298.15 K, bond dissociation enthalpies in kcal/mol, ±0.5 kcal/mol)

COC(=O)COC(C)=O + F -> CC(=O)OCC(=O)F + CO: ΔH 11.4 kcal/mol
  broken: C-O in COC(=O)COC(C)=O 100.5, F-H in F 136.3
  formed: C-F in CC(=O)OCC(=O)F 120.7, O-H in CO 104.7

CSCOC(C)=O + Cl -> CC(=O)OCl + CSC: ΔH 42.9 kcal/mol
  broken: O-C in CSCOC(C)=O 80.4, Cl-H in Cl 103.0
  formed: O-Cl in CC(=O)OCl 47.0, C-H in CSC 93.5

C#CC(C)OC(C)=O + Br -> C#CBr + CCOC(C)=O: ΔH 14.5 kcal/mol
  broken: C-C in C#CC(C)OC(C)=O 120.4, Br-H in Br 87.2
  formed: C-Br in C#CBr 95.3, C-H in CCOC(C)=O 97.8

C=C(C)C(C)OC(C)=O + N -> C=C(C)C(C)N + CC(=O)O: ΔH 1.3 kcal/mol
  broken: C-O in C=C(C)C(C)OC(C)=O 76.4, N-H in N 107.2
  formed: C-N in C=C(C)C(C)N 73.0, O-H in CC(=O)O 109.3

C=CCC(C)OC(C)=O + S -> C=CCS + CCOC(C)=O: ΔH 7.2 kcal/mol
  broken: C-C in C=CCC(C)OC(C)=O 74.5, S-H in S 90.9
  formed: C-S in C=CCS 60.4, C-H in CCOC(C)=O 97.8

CC(=O)OC(C)Br + OO -> O + CC(=O)OC(Br)CO: ΔH -61.0 kcal/mol
  broken: H-C in CC(=O)OC(C)Br 100.9, O-O in OO 50.1
  formed: H-O in O 118.6, C-O in CC(=O)OC(Br)CO 93.4

CC(=O)OC(C)C(C)C + CCl -> CC(C)C(C)C + CC(=O)OCl: ΔH 39.8 kcal/mol
  broken: C-O in CC(=O)OC(C)C(C)C 90.4, C-Cl in CCl 83.6
  formed: C-C in CC(C)C(C)C 87.2, O-Cl in CC(=O)OCl 47.0